# Calculated geometry of CC(=O)c1cc(N)cc2cnccc12, C11H10N2O (isolated molecules, Å, at the energy minimum)

24
CC(=O)c1cc(N)cc2cnccc12 C11H10N2O
C 2.575 -2.056 0.608
C 1.636 -1.029 1.203
O 1.777 -0.687 2.360
C 0.546 -0.474 0.340
C 0.223 -1.149 -0.817
C -0.815 -0.733 -1.683
N -1.131 -1.522 -2.788
C -1.521 0.401 -1.362
C -1.211 1.128 -0.193
C -1.930 2.310 0.126
N -1.706 3.055 1.180
C -0.711 2.651 2.012
C 0.053 1.528 1.819
C -0.181 0.712 0.685
H 2.051 -2.995 0.429
H 3.372 -2.231 1.323
H 2.990 -1.715 -0.339
H 0.763 -2.048 -1.080
H -1.657 -1.048 -3.502
H -0.353 -2.026 -3.180
H -2.323 0.750 -2.001
H -2.722 2.631 -0.544
H -0.542 3.281 2.874
H 0.817 1.266 2.530

Rotational constants (GHz): 0.876, 0.698, 0.392